Relaxed molecules, calculated positions (Å). Atoms in the order of the SMILES, hydrogens last

C=C[C@@H](CCl)O/C=C/CN:

Double bonds: C1=C2, C7=C8

C1: at (2.021, -1.124, 0.944)
C2: at (0.727, -1.412, 1.044)
C3: at (-0.183, -1.583, -0.131)
C4: at (-0.672, -3.014, -0.289)
Cl5: at (0.670, -4.102, -0.704)
O6: at (-1.391, -0.844, 0.045)
C7: at (-1.344, 0.499, -0.160)
C8: at (-0.307, 1.249, -0.537)
C9: at (-0.456, 2.722, -0.738)
N10: at (0.463, 3.442, 0.146)
H11: at (2.649, -1.039, 1.820)
H12: at (2.487, -0.971, -0.020)
H13: at (0.264, -1.563, 2.013)
H14: at (0.316, -1.272, -1.053)
H15: at (-1.401, -3.066, -1.091)
H16: at (-1.118, -3.372, 0.635)
H17: at (-2.320, 0.932, 0.012)
H18: at (0.681, 0.836, -0.677)
H19: at (-0.188, 2.984, -1.764)
H20: at (-1.508, 2.998, -0.602)
H21: at (0.390, 4.439, -0.002)
H22: at (0.220, 3.263, 1.111)

COc1ccc([C@@H](O)C(=O)CN)cc1:

Double bond: C9=O10
Aromatic bonds: C3:C4, C3:C14, C4:C5, C5:C6, C6:C13, C13:C14

C1: at (-2.175, -2.495, -3.058)
O2: at (-0.802, -2.253, -2.817)
C3: at (-0.478, -1.673, -1.632)
C4: at (-1.400, -1.316, -0.653)
C5: at (-0.944, -0.731, 0.530)
C6: at (0.403, -0.493, 0.745)
C7: at (0.883, 0.200, 1.996)
O8: at (2.007, -0.433, 2.544)
C9: at (1.219, 1.663, 1.701)
O10: at (2.321, 2.088, 1.977)
C11: at (0.149, 2.535, 1.075)
N12: at (0.465, 3.942, 0.980)
C13: at (1.317, -0.862, -0.247)
C14: at (0.885, -1.447, -1.421)
H15: at (-2.745, -1.564, -3.055)
H16: at (-2.591, -3.179, -2.316)
H17: at (-2.230, -2.951, -4.041)
H18: at (-2.456, -1.495, -0.784)
H19: at (-1.665, -0.467, 1.294)
H20: at (0.060, 0.209, 2.722)
H21: at (2.670, 0.263, 2.654)
H22: at (-0.775, 2.398, 1.642)
H23: at (-0.059, 2.135, 0.081)
H24: at (0.669, 4.311, 1.900)
H25: at (1.317, 4.060, 0.448)
H26: at (2.373, -0.702, -0.078)
H27: at (1.582, -1.742, -2.192)